**Calculated enthalpies of isomers of C12H12N6O2S2 (isolated molecules, 298.15 K, from a machine-learned potential, ±4 kJ/mol)**

isomer: relative enthalpy (kJ/mol)
Cc1cc(/N=C(/CCO)c2cc(Sc3nnno3)ns2)c[nH]1: 82.1
CN(C)c1cccc2ncc(NS(=O)(=O)c3nnns3)cc12: 0.0